Effects of one substituent (computed, gas phase, 298.15 K, from a machine-learned potential, ±0.5 kcal/mol)

**Bond dissociation enthalpy**

substituent	molecule	product	bond dissociation enthalpy (kcal/mol)
cyclopropyl	CN(C)c1cccnc1C1CC1	CN(C)c1cc[c]nc1C1CC1 + [H]	107.6
phosphono	CN(C)c1cccnc1P(=O)(O)O	CN(C)c1cc[c]nc1P(=O)(O)O + [H]	108.8
methylthio	CSc1ncccc1N(C)C	CSc1n[c]ccc1N(C)C + [H]	108.2
trifluoromethyl	CN(C)c1cccnc1C(F)(F)F	CN(C)c1cc[c]nc1C(F)(F)F + [H]	108.3
peroxycarboxy	CN(C)c1cccnc1C(=O)OO	CN(C)c1cc[c]nc1C(=O)OO + [H]	108.7
methoxy	COc1ncccc1N(C)C	COc1n[c]ccc1N(C)C + [H]	109.0
benzyl	CN(C)c1cccnc1Cc1ccccc1	CN(C)c1cc[c]nc1Cc1ccccc1 + [H]	107.4
aminomethyl	CN(C)c1cccnc1CN	CN(C)c1cc[c]nc1CN + [H]	108.0
nitro	CN(C)c1cccnc1[N+](=O)[O-]	CN(C)c1cc[c]nc1[N+](=O)[O-] + [H]	110.0
fluoro	CN(C)c1cccnc1F	CN(C)c1cc[c]nc1F + [H]	109.1
H	3-dimethylaminopyridine, CN(C)c1cccnc1	CN(C)c1cc[c]nc1 + [H]	108.3
vinyl	C=Cc1ncccc1N(C)C	C=Cc1n[c]ccc1N(C)C + [H]	107.4
methylsulfonyl	CN(C)c1cccnc1S(C)(=O)=O	CN(C)c1cc[c]nc1S(C)(=O)=O + [H]	109.3
amino	CN(C)c1cccnc1N	CN(C)c1cc[c]nc1N + [H]	108.1
methyl	Cc1ncccc1N(C)C	Cc1n[c]ccc1N(C)C + [H]	107.6
azidocarbonyl	CN(C)c1cccnc1C(=O)N=[N+]=[N-]	CN(C)c1cc[c]nc1C(=O)N=[N+]=[N-] + [H]	107.3
dimethoxyphosphoryl	COP(=O)(OC)c1ncccc1N(C)C	COP(=O)(OC)c1n[c]ccc1N(C)C + [H]	108.0
cyano	CN(C)c1cccnc1C#N	CN(C)c1cc[c]nc1C#N + [H]	108.9
tert-butyl	CN(C)c1cccnc1C(C)(C)C	CN(C)c1cc[c]nc1C(C)(C)C + [H]	106.5
chloro	CN(C)c1cccnc1Cl	CN(C)c1cc[c]nc1Cl + [H]	108.9
sulfooxy	CN(C)c1cccnc1OS(=O)(=O)O	CN(C)c1cc[c]nc1OS(=O)(=O)O + [H]	110.4

**Hydrolysis of the C(=O)-O bond with O**

substituent	molecule	product	reaction enthalpy (kcal/mol)
cyclopropyl	NCCOC(=O)c1cccc(C2CC2)c1	NCCO + O=C(O)c1cccc(C2CC2)c1	2.8
trifluoromethyl	NCCOC(=O)c1cccc(C(F)(F)F)c1	NCCO + O=C(O)c1cccc(C(F)(F)F)c1	3.2
aminomethyl	NCCOC(=O)c1cccc(CN)c1	NCCO + NCc1cccc(C(=O)O)c1	2.6
ethynyl	C#Cc1cccc(C(=O)OCCN)c1	C#Cc1cccc(C(=O)O)c1 + NCCO	2.7
acetyl	CC(=O)c1cccc(C(=O)OCCN)c1	CC(=O)c1cccc(C(=O)O)c1 + NCCO	2.7
hydroxy	NCCOC(=O)c1cccc(O)c1	NCCO + O=C(O)c1cccc(O)c1	2.8
amino	NCCOC(=O)c1cccc(N)c1	NCCO + Nc1cccc(C(=O)O)c1	2.8
bromo	NCCOC(=O)c1cccc(Br)c1	NCCO + O=C(O)c1cccc(Br)c1	3.1
methyl	Cc1cccc(C(=O)OCCN)c1	Cc1cccc(C(=O)O)c1 + NCCO	2.7
methylthio	CSc1cccc(C(=O)OCCN)c1	CSc1cccc(C(=O)O)c1 + NCCO	2.8
phenyl	NCCOC(=O)c1cccc(-c2ccccc2)c1	NCCO + O=C(O)c1cccc(-c2ccccc2)c1	2.8
mercapto	NCCOC(=O)c1cccc(S)c1	NCCO + O=C(O)c1cccc(S)c1	2.9
chloro	NCCOC(=O)c1cccc(Cl)c1	NCCO + O=C(O)c1cccc(Cl)c1	3.0
dimethylamino	CN(C)c1cccc(C(=O)OCCN)c1	CN(C)c1cccc(C(=O)O)c1 + NCCO	2.7
hydroxymethyl	NCCOC(=O)c1cccc(CO)c1	NCCO + O=C(O)c1cccc(CO)c1	2.8
tert-butyl	CC(C)(C)c1cccc(C(=O)OCCN)c1	CC(C)(C)c1cccc(C(=O)O)c1 + NCCO	2.7
isopropyl	CC(C)c1cccc(C(=O)OCCN)c1	CC(C)c1cccc(C(=O)O)c1 + NCCO	2.7
acetamido	CC(=O)Nc1cccc(C(=O)OCCN)c1	CC(=O)Nc1cccc(C(=O)O)c1 + NCCO	2.8
cyano	N#Cc1cccc(C(=O)OCCN)c1	N#Cc1cccc(C(=O)O)c1 + NCCO	3.2
carboxy	NCCOC(=O)c1cccc(C(=O)O)c1	NCCO + O=C(O)c1cccc(C(=O)O)c1	3.1
vinyl	C=Cc1cccc(C(=O)OCCN)c1	C=Cc1cccc(C(=O)O)c1 + NCCO	2.8
H	NCCOC(=O)c1ccccc1	NCCO + O=C(O)c1ccccc1	2.7
methylsulfonyl	CS(=O)(=O)c1cccc(C(=O)OCCN)c1	CS(=O)(=O)c1cccc(C(=O)O)c1 + NCCO	3.4
methoxy	COc1cccc(C(=O)OCCN)c1	COc1cccc(C(=O)O)c1 + NCCO	2.8
nitro	NCCOC(=O)c1cccc([N+](=O)[O-])c1	NCCO + O=C(O)c1cccc([N+](=O)[O-])c1	3.4
formyl	NCCOC(=O)c1cccc(C=O)c1	NCCO + O=Cc1cccc(C(=O)O)c1	3.0
carbamoyl	NCCOC(=O)c1cccc(C(N)=O)c1	NC(=O)c1cccc(C(=O)O)c1 + NCCO	2.9
ethyl	CCc1cccc(C(=O)OCCN)c1	CCc1cccc(C(=O)O)c1 + NCCO	2.6
fluoro	NCCOC(=O)c1cccc(F)c1	NCCO + O=C(O)c1cccc(F)c1	2.9

**Proton affinity**

substituent	molecule	product	proton affinity (kcal/mol)
vinyl	C#CCNc1cccc(C=C)c1	C#CC[NH2+]c1cccc(C=C)c1	217.8
chloro	C#CCNc1cccc(Cl)c1	C#CC[NH2+]c1cccc(Cl)c1	213.0
trifluoromethyl	C#CCNc1cccc(C(F)(F)F)c1	C#CC[NH2+]c1cccc(C(F)(F)F)c1	210.3
bromo	C#CCNc1cccc(Br)c1	C#CC[NH2+]c1cccc(Br)c1	213.2
methylsulfonyl	C#CCNc1cccc(S(C)(=O)=O)c1	C#CC[NH2+]c1cccc(S(C)(=O)=O)c1	210.2
formyl	C#CCNc1cccc(C=O)c1	C#CC[NH2+]c1cccc(C=O)c1	212.6
hydroxymethyl	C#CCNc1cccc(CO)c1	C#CC[NH2+]c1cccc(CO)c1	220.3
ethyl	C#CCNc1cccc(CC)c1	C#CC[NH2+]c1cccc(CC)c1	219.3
isopropyl	C#CCNc1cccc(C(C)C)c1	C#CC[NH2+]c1cccc(C(C)C)c1	219.9
H	C#CCNc1ccccc1	C#CC[NH2+]c1ccccc1	217.3
hydroxy	C#CCNc1cccc(O)c1	C#CC[NH2+]c1cccc(O)c1	217.8
cyano	C#CCNc1cccc(C#N)c1	C#CC[NH2+]c1cccc(C#N)c1	207.3
cyclopropyl	C#CCNc1cccc(C2CC2)c1	C#CC[NH2+]c1cccc(C2CC2)c1	219.1
phenyl	C#CCNc1cccc(-c2ccccc2)c1	C#CC[NH2+]c1cccc(-c2ccccc2)c1	218.7
methyl	C#CCNc1cccc(C)c1	C#CC[NH2+]c1cccc(C)c1	219.1
methylthio	C#CCNc1cccc(SC)c1	C#CC[NH2+]c1cccc(SC)c1	218.9
nitro	C#CCNc1cccc([N+](=O)[O-])c1	C#CC[NH2+]c1cccc([N+](=O)[O-])c1	207.0
mercapto	C#CCNc1cccc(S)c1	C#CC[NH2+]c1cccc(S)c1	216.2
methoxycarbonyl	C#CCNc1cccc(C(=O)OC)c1	C#CC[NH2+]c1cccc(C(=O)OC)c1	216.0
methoxy	C#CCNc1cccc(OC)c1	C#CC[NH2+]c1cccc(OC)c1	219.6
ethynyl	C#CCNc1cccc(C#C)c1	C#CC[NH2+]c1cccc(C#C)c1	215.5
tert-butyl	C#CCNc1cccc(C(C)(C)C)c1	C#CC[NH2+]c1cccc(C(C)(C)C)c1	220.0
carboxy	C#CCNc1cccc(C(=O)O)c1	C#CC[NH2+]c1cccc(C(=O)O)c1	214.1
acetyl	C#CCNc1cccc(C(C)=O)c1	C#CC[NH2+]c1cccc(C(C)=O)c1	215.4
acetamido	C#CCNc1cccc(NC(C)=O)c1	C#CC[NH2+]c1cccc(NC(C)=O)c1	221.3
acetoxy	C#CCNc1cccc(OC(C)=O)c1	C#CC[NH2+]c1cccc(OC(C)=O)c1	218.3
dimethylamino	C#CCNc1cccc(N(C)C)c1	C#CC[NH2+]c1cccc(N(C)C)c1	223.8
amino	C#CCNc1cccc(N)c1	C#CC[NH2+]c1cccc(N)c1	220.8
aminomethyl	C#CCNc1cccc(CN)c1	C#CC[NH2+]c1cccc(CN)c1	221.3
fluoro	C#CCNc1cccc(F)c1	C#CC[NH2+]c1cccc(F)c1	212.8
carbamoyl	C#CCNc1cccc(C(N)=O)c1	C#CC[NH2+]c1cccc(C(N)=O)c1	215.9
benzyl	C#CCNc1cccc(Cc2ccccc2)c1	C#CC[NH2+]c1cccc(Cc2ccccc2)c1	220.5